Computed isomers (isolated molecules, 298.15 K, ±1 kJ/mol)

C12H15NOS

isomer: enthalpy above the lowest of these (kJ/mol)
c1nocc1C[C@H]1[C@H]2CC[C@@H]3CCS[C@]312: 0
c1nocc1C[C@H]1[C@H]2CC[C@H]3CCS[C@]312: 37

C9H7NO2

O/N=C/c1cccc2cocc12: 0
O/N=C\c1cccc2cocc12: 20

C12H14O

c1ccc([C@H]2O[C@@H]2C2CCC2)cc1: 0
c1ccc([C@H]2O[C@H]2C2CCC2)cc1: 2